# Computed conformers (isolated molecules, atoms numbered as in the SMILES, hydrogens last, machine-learned potential, ±0.004 eV)

## O=C(CCCO)CN[C@H]1CC[C@@H](C(F)F)[C@@H](C(F)(F)F)C1

conformer	shape	relative energy (eV)
1	O1-C2-C3-C4 2°; C2-C3-C4-C5 174°; C3-C4-C5-O6 -61°; C4-C5-O6-H28 -68°; O1-C2-C7-N8 14°; N8 on C9 equatorial; C13 on C12 axial; C17 on C16 equatorial	0.000
2	O1-C2-C3-C4 -2°; C2-C3-C4-C5 76°; C3-C4-C5-O6 180°; C4-C5-O6-H28 70°; O1-C2-C7-N8 -18°; N8 on C9 equatorial; C13 on C12 axial; C17 on C16 equatorial	0.013
3	O1-C2-C3-C4 126°; C2-C3-C4-C5 177°; C3-C4-C5-O6 -61°; C4-C5-O6-H28 -71°; O1-C2-C7-N8 20°; N8 on C9 equatorial; C13 on C12 axial; C17 on C16 equatorial	0.044
4	O1-C2-C3-C4 -76°; C2-C3-C4-C5 50°; C3-C4-C5-O6 49°; C4-C5-O6-H28 -78°; O1-C2-C7-N8 131°; N8 on C9 equatorial; C13 on C12 axial; C17 on C16 equatorial; hydrogen bond O6-H···O1 2.11 Å	0.058
5	O1-C2-C3-C4 -5°; C2-C3-C4-C5 -179°; C3-C4-C5-O6 -61°; C4-C5-O6-H28 -179°; O1-C2-C7-N8 -151°; N8 on C9 equatorial; C13 on C12 axial; C17 on C16 equatorial	0.077

## O=C(CCCO)c1ccccc1

conformer	shape	relative energy (eV)
1	O1-C2-C3-C4 -90°; C2-C3-C4-C5 51°; C3-C4-C5-O6 51°; C4-C5-O6-H19 -77°; O1-C2-C7-C8 176°; hydrogen bond O6-H···O1 2.15 Å	0.000
2	O1-C2-C3-C4 3°; C2-C3-C4-C5 83°; C3-C4-C5-O6 -51°; C4-C5-O6-H19 -38°; O1-C2-C7-C8 175°; hydrogen bond O6-H···O1 2.10 Å	0.005

## O=C(CCCO)c1cccnn1

conformer	shape	relative energy (eV)
1	O1-C2-C3-C4 -80°; C2-C3-C4-C5 -66°; C3-C4-C5-O6 -60°; C4-C5-O6-H19 78°; O1-C2-C7-C8 -9°; hydrogen bond O6-H···N12 2.05 Å	0.000
2	O1-C2-C3-C4 -102°; C2-C3-C4-C5 68°; C3-C4-C5-O6 -68°; C4-C5-O6-H19 78°; O1-C2-C7-C8 6°; hydrogen bond O6-H···O1 2.21 Å	0.094
3	O1-C2-C3-C4 -6°; C2-C3-C4-C5 69°; C3-C4-C5-O6 -90°; C4-C5-O6-H19 43°; O1-C2-C7-C8 1°; hydrogen bond O6-H···O1 1.91 Å	0.097
4	O1-C2-C3-C4 -4°; C2-C3-C4-C5 -73°; C3-C4-C5-O6 -59°; C4-C5-O6-H19 -67°; O1-C2-C7-C8 4°	0.110
5	O1-C2-C3-C4 0°; C2-C3-C4-C5 179°; C3-C4-C5-O6 62°; C4-C5-O6-H19 -179°; O1-C2-C7-C8 1°	0.112